Bonds broken and formed, computed (isolated molecules, 298.15 K, bond dissociation enthalpies in kcal/mol, ±0.5 kcal/mol)

CS(=O)(=O)C(CCO)c1ccccc1 + OO → OCO + CS(=O)(=O)C(CO)c1ccccc1
Broken: C-C in CS(=O)(=O)C(CCO)c1ccccc1 88.1, O-O in OO 50.1
Formed: C-O in OCO 98.7, C-O in CS(=O)(=O)C(CO)c1ccccc1 95.7
ΔH = 138.2 - 194.4 = -56.2 kcal/mol

C=CCC(C)N + ClCl → C=CCl + CC(N)CCl
Broken: C-C in C=CCC(C)N 101.4, Cl-Cl in ClCl 57.8
Formed: C-Cl in C=CCl 94.6, C-Cl in CC(N)CCl 86.5
ΔH = 159.2 - 181.1 = -21.9 kcal/mol

CSc1cncc(N)c1 + Cl → NCl + CSc1cccnc1
Broken: N-C in CSc1cncc(N)c1 104.2, Cl-H in Cl 103.0
Formed: N-Cl in NCl 61.3, C-H in CSc1cccnc1 112.9
ΔH = 207.2 - 174.2 = 33.0 kcal/mol